Conformers, calculated (isolated molecules, atoms numbered as in the SMILES, hydrogens last, from a machine-learned potential, ±0.004 eV):

CC(=O)NC1CCN(CO)CC1

{"conformer": "1", "shape": "C1-C2-N4-C5 -179°; C2-N4-C5-C6 76°; C7-N8-C9-O10 66°; N8-C9-O10-H24 -78°; N4 on C5 axial; C9 on N8 equatorial", "relative_energy_ev": 0.000}
{"conformer": "2", "shape": "C1-C2-N4-C5 179°; C2-N4-C5-C6 161°; C7-N8-C9-O10 -69°; N8-C9-O10-H24 -54°; N4 on C5 axial; C9 on N8 equatorial", "relative_energy_ev": 0.010}
{"conformer": "3", "shape": "C1-C2-N4-C5 179°; C2-N4-C5-C6 -80°; C7-N8-C9-O10 159°; N8-C9-O10-H24 -47°; N4 on C5 equatorial; C9 on N8 axial", "relative_energy_ev": 0.070}
{"conformer": "4", "shape": "C1-C2-N4-C5 176°; C2-N4-C5-C6 -79°; C7-N8-C9-O10 -69°; N8-C9-O10-H24 178°; N4 on C5 equatorial; C9 on N8 axial", "relative_energy_ev": 0.077}
{"conformer": "5", "shape": "C1-C2-N4-C5 177°; C2-N4-C5-C6 62°; C7-N8-C9-O10 -87°; N8-C9-O10-H24 56°; N4 on C5 equatorial; C9 on N8 axial; hydrogen bond O10-H···O3 2.16 Å", "relative_energy_ev": 0.119}

CC(=O)NC1CCN(Cc2ccccc2)CC1

{"conformer": "1", "shape": "C1-C2-N4-C5 177°; C2-N4-C5-C6 159°; C7-N8-C9-C10 66°; N8-C9-C10-C11 -126°; N4 on C5 equatorial; C9 on N8 equatorial", "relative_energy_ev": 0.000}
{"conformer": "2", "shape": "C1-C2-N4-C5 176°; C2-N4-C5-C6 159°; C7-N8-C9-C10 171°; N8-C9-C10-C11 134°; N4 on C5 equatorial; C9 on N8 equatorial", "relative_energy_ev": 0.006}
{"conformer": "3", "shape": "C1-C2-N4-C5 177°; C2-N4-C5-C6 153°; C7-N8-C9-C10 170°; N8-C9-C10-C11 -56°; N4 on C5 equatorial; C9 on N8 equatorial", "relative_energy_ev": 0.006}
{"conformer": "4", "shape": "C1-C2-N4-C5 177°; C2-N4-C5-C6 160°; C7-N8-C9-C10 -63°; N8-C9-C10-C11 90°; N4 on C5 equatorial; C9 on N8 equatorial", "relative_energy_ev": 0.055}
{"conformer": "5", "shape": "C1-C2-N4-C5 -179°; C2-N4-C5-C6 -63°; C7-N8-C9-C10 66°; N8-C9-C10-C11 -135°; N4 on C5 equatorial; C9 on N8 equatorial", "relative_energy_ev": 0.097}

CC(=O)NC1CCN(O)CC1

{"conformer": "1", "shape": "C1-C2-N4-C5 -176°; C2-N4-C5-C6 -160°; C7-N8-O9-H21 -121°; N4 on C5 equatorial; O9 on N8 equatorial", "relative_energy_ev": 0.000}
{"conformer": "2", "shape": "C1-C2-N4-C5 -178°; C2-N4-C5-C6 -163°; C7-N8-O9-H21 123°; N4 on C5 axial; O9 on N8 equatorial", "relative_energy_ev": 0.024}
{"conformer": "3", "shape": "C1-C2-N4-C5 -175°; C2-N4-C5-C6 79°; C7-N8-O9-H21 -121°; N4 on C5 equatorial; O9 on N8 axial", "relative_energy_ev": 0.034}
{"conformer": "4", "shape": "C1-C2-N4-C5 179°; C2-N4-C5-C6 -62°; C7-N8-O9-H21 121°; N4 on C5 equatorial; O9 on N8 equatorial", "relative_energy_ev": 0.086}
{"conformer": "5", "shape": "C1-C2-N4-C5 -12°; C2-N4-C5-C6 152°; C7-N8-O9-H21 122°; N4 on C5 equatorial; O9 on N8 equatorial", "relative_energy_ev": 0.116}

CC(=O)NC1CCN(OC(C)=O)CC1

{"conformer": "1", "shape": "C1-C2-N4-C5 178°; C2-N4-C5-C6 -78°; C7-N8-O9-C10 156°; N8-O9-C10-C11 -176°; N4 on C5 equatorial; O9 on N8 axial", "relative_energy_ev": 0.000}
{"conformer": "2", "shape": "C1-C2-N4-C5 -177°; C2-N4-C5-C6 -161°; C7-N8-O9-C10 -124°; N8-O9-C10-C11 0°; N4 on C5 equatorial; O9 on N8 equatorial", "relative_energy_ev": 0.013}
{"conformer": "3", "shape": "C1-C2-N4-C5 176°; C2-N4-C5-C6 -80°; C7-N8-O9-C10 119°; N8-O9-C10-C11 1°; N4 on C5 equatorial; O9 on N8 axial", "relative_energy_ev": 0.030}
{"conformer": "4", "shape": "C1-C2-N4-C5 175°; C2-N4-C5-C6 -80°; C7-N8-O9-C10 63°; N8-O9-C10-C11 -180°; N4 on C5 equatorial; O9 on N8 equatorial", "relative_energy_ev": 0.072}
{"conformer": "5", "shape": "C1-C2-N4-C5 13°; C2-N4-C5-C6 85°; C7-N8-O9-C10 121°; N8-O9-C10-C11 -180°; N4 on C5 equatorial; O9 on N8 equatorial", "relative_energy_ev": 0.102}

CC(=O)NC1CCN(S)CC1

{"conformer": "1", "shape": "C1-C2-N4-C5 -177°; C2-N4-C5-C6 -157°; C7-N8-S9-H21 65°; N4 on C5 equatorial; S9 on N8 equatorial", "relative_energy_ev": 0.000}
{"conformer": "2", "shape": "C1-C2-N4-C5 176°; C2-N4-C5-C6 -77°; C7-N8-S9-H21 -116°; N4 on C5 equatorial; S9 on N8 equatorial", "relative_energy_ev": 0.116}
{"conformer": "3", "shape": "C1-C2-N4-C5 178°; C2-N4-C5-C6 77°; C7-N8-S9-H21 -119°; N4 on C5 axial; S9 on N8 equatorial", "relative_energy_ev": 0.152}
{"conformer": "4", "shape": "C1-C2-N4-C5 179°; C2-N4-C5-C6 163°; C7-N8-S9-H21 -117°; N4 on C5 axial; S9 on N8 equatorial", "relative_energy_ev": 0.152}
{"conformer": "5", "shape": "C1-C2-N4-C5 -10°; C2-N4-C5-C6 153°; C7-N8-S9-H21 64°; N4 on C5 axial; S9 on N8 equatorial", "relative_energy_ev": 0.167}

CC(=O)NC1CCN([N+](=O)[O-])CC1

{"conformer": "1", "shape": "C1-C2-N4-C5 -175°; C2-N4-C5-C6 -159°; C7-N8-N9-O10 -158°", "relative_energy_ev": 0.000}
{"conformer": "2", "shape": "C1-C2-N4-C5 177°; C2-N4-C5-C6 161°; C7-N8-N9-O10 -159°", "relative_energy_ev": 0.030}
{"conformer": "3", "shape": "C1-C2-N4-C5 178°; C2-N4-C5-C6 74°; C7-N8-N9-O10 158°", "relative_energy_ev": 0.065}
{"conformer": "4", "shape": "C1-C2-N4-C5 178°; C2-N4-C5-C6 63°; C7-N8-N9-O10 159°", "relative_energy_ev": 0.106}
{"conformer": "5", "shape": "C1-C2-N4-C5 13°; C2-N4-C5-C6 -152°; C7-N8-N9-O10 25°", "relative_energy_ev": 0.159}